**Geometry and vibrations, computed (isolated molecules, Å, at the energy minimum)**

O=C(O)[C@H]1OCC[C@]23SCN[C@H]2C[C@@H]13, C9H13NO3S:

27
C9H13NO3S
C 1.128 -0.104 0.046
O 1.312 2.038 -0.887
H -1.088 2.091 1.531
N -1.216 -1.773 1.837
C 1.381 0.666 -1.233
H -0.733 2.361 -0.886
H 2.400 0.508 -1.592
H 0.031 -1.123 -3.493
C 0.905 -1.578 0.417
C -0.155 1.727 1.102
H 0.285 3.529 -0.036
C -2.025 -1.722 0.644
C 0.480 0.324 -2.407
C 0.122 2.470 -0.215
H 0.561 -0.881 2.490
O 0.610 -0.980 -2.734
H 1.777 -2.162 0.697
O -0.205 1.093 -3.021
S -1.730 -0.103 -0.201
H -3.082 -1.809 0.879
H 1.903 0.268 0.724
H 0.325 -2.115 -0.328
H -1.744 -2.519 -0.039
C -0.194 0.260 0.726
H -1.708 -1.323 2.600
H 0.660 1.908 1.807
C -0.000 -1.050 1.573

Vibrational wavenumbers, cm⁻¹: 83, 101, 109, 156, 175, 225, 288, 296, 318, 340, 406, 437, 466, 484, 525, 531, 571, 606, 621, 651, 665, 724, 755, 802, 825, 839, 875, 895, 917, 960, 984, 1015, 1027, 1037, 1085, 1118, 1120, 1135, 1149, 1161, 1176, 1195, 1214, 1232, 1241, 1263, 1282, 1291, 1302, 1322, 1342, 1349, 1366, 1388, 1397, 1444, 1475, 1481, 1499, 1515, 1516, 1830, 3017, 3036, 3044, 3061, 3082, 3095, 3097, 3100, 3122, 3143, 3160, 3523, 3769
Zero-point energy: 6.066 eV
Entropy at 298.15 K (vibrations below 60 cm^-1 counted as 60): 441.6 J/(mol K)
Rotational constants (GHz): 0.985, 0.602, 0.533

O=C(O)[C@H]1OCC[C@]23SCN[C@@H]2C[C@@H]13, C9H13NO3S:

27
C9H13NO3S
C -1.421 0.802 -0.313
H -1.947 0.048 0.277
O 0.364 -2.579 2.081
C 1.184 0.388 -1.342
H -0.633 2.706 0.650
C 0.331 0.753 0.844
H 1.380 1.459 -1.444
N -2.193 0.847 -1.536
H 1.171 -0.066 -2.330
S -0.719 -1.509 -1.068
H -1.676 1.354 -2.245
C -2.211 -0.579 -1.877
H 1.648 0.140 2.465
H -1.594 1.654 1.720
C -0.930 1.682 0.863
C -0.071 0.108 -0.528
O 1.858 -0.981 0.717
H 2.855 -1.010 -1.012
C 2.316 -0.256 -0.448
H -2.177 -0.733 -2.950
O -0.790 -0.942 3.057
C 0.096 -1.298 2.330
H -3.091 -1.049 -1.450
H 1.139 1.436 0.592
C 1.025 -0.288 1.674
H 3.029 0.506 -0.129
H 1.055 -2.593 1.400

Vibrational wavenumbers, cm⁻¹: 49, 78, 99, 129, 142, 190, 229, 250, 314, 346, 405, 430, 471, 494, 515, 546, 562, 604, 616, 652, 678, 685, 767, 828, 856, 858, 874, 919, 935, 951, 969, 986, 1014, 1032, 1050, 1079, 1107, 1120, 1169, 1177, 1196, 1226, 1233, 1247, 1258, 1279, 1288, 1299, 1307, 1330, 1350, 1364, 1389, 1407, 1435, 1451, 1498, 1502, 1510, 1516, 1546, 1840, 3024, 3026, 3033, 3046, 3068, 3092, 3096, 3113, 3142, 3163, 3167, 3500, 3687
Zero-point energy: 6.063 eV
Entropy at 298.15 K (vibrations below 60 cm^-1 counted as 60): 454.8 J/(mol K)
Rotational constants (GHz): 0.909, 0.581, 0.540

O=C(O)[C@H]1OCC[C@H]2[C@H](F)CS[C@H]3CCNC[C@@]231, C12H18FNO3S:

36
C12H18FNO3S
C -0.700 -1.284 0.704
C 0.703 -0.680 -1.186
H -1.822 0.609 -0.848
C -1.430 -1.113 2.031
O -0.875 -1.138 3.093
H -0.505 -3.197 -1.099
O -2.760 -0.963 1.934
H 0.179 -1.789 -2.954
H -0.989 -0.546 -2.532
H 1.670 -0.287 1.473
C -1.137 -2.344 -1.371
H -1.981 -2.709 -1.951
H 3.376 -0.228 -0.818
H -0.501 1.759 -0.971
C 1.096 0.536 1.038
S 2.280 1.657 0.217
H 1.349 1.939 2.646
C 0.521 1.417 2.161
C 2.828 0.651 -1.160
H 0.008 3.174 1.011
C -0.493 2.424 1.626
H 1.113 1.102 -2.372
F 2.105 -0.496 -3.070
H 0.058 -2.053 0.893
H -0.967 2.948 2.455
H -2.148 1.249 1.380
C -0.331 -1.311 -2.119
C 0.028 -0.048 0.075
N -1.532 1.813 0.810
H -3.000 -1.155 1.014
H 1.348 -1.490 -0.815
H 0.059 0.790 2.916
C -0.991 1.050 -0.301
O -1.688 -1.790 -0.183
C 1.633 0.232 -1.970
H 3.497 1.271 -1.755

Vibrational wavenumbers, cm⁻¹: 56, 76, 99, 128, 155, 183, 190, 201, 217, 252, 295, 300, 308, 318, 362, 381, 392, 414, 441, 447, 498, 508, 529, 564, 622, 650, 660, 676, 711, 743, 800, 806, 811, 850, 869, 877, 903, 936, 956, 966, 984, 1002, 1027, 1037, 1053, 1055, 1064, 1099, 1124, 1134, 1150, 1161, 1174, 1184, 1207, 1223, 1234, 1248, 1251, 1260, 1265, 1295, 1314, 1334, 1337, 1356, 1357, 1362, 1375, 1383, 1386, 1394, 1398, 1407, 1418, 1428, 1480, 1482, 1496, 1500, 1508, 1513, 1517, 1843, 2971, 3007, 3011, 3030, 3042, 3046, 3050, 3051, 3058, 3080, 3099, 3111, 3118, 3122, 3123, 3156, 3546, 3691
Zero-point energy: 8.262 eV
Entropy at 298.15 K (vibrations below 60 cm^-1 counted as 60): 512.2 J/(mol K)
Rotational constants (GHz): 0.545, 0.389, 0.275

O=C(O)[C@H]1OCC[C@H]2[C@@H](F)CS[C@@H]3CCNC[C@]321, C12H18FNO3S:

36
C12H18FNO3S
H -0.028 2.329 2.581
S -0.542 -2.731 -0.172
H -1.917 -0.616 -2.852
C -2.194 1.920 0.247
H 1.478 0.808 -1.304
H -2.615 1.430 -1.791
O 0.473 -0.520 3.263
H -0.999 2.089 -1.553
H 1.094 -1.373 -1.092
N 2.152 0.795 0.732
H 0.775 2.017 -0.216
C -1.752 1.430 -1.122
C -1.081 -0.822 -2.181
C 1.123 0.988 -0.280
H -0.376 -2.804 -2.585
C -1.048 -2.326 -1.873
C 0.161 0.477 2.672
H 2.816 1.555 0.712
C 2.839 -0.487 0.622
H 1.547 -1.691 1.874
H 3.310 -0.608 -0.365
C -1.226 0.018 -0.930
H -2.443 2.978 0.249
H 3.624 -0.522 1.376
C -0.008 -0.002 0.040
C 1.850 -1.631 0.835
O -1.170 1.765 1.219
F 0.065 -0.464 -2.901
H -3.075 1.352 0.567
H -2.017 -0.525 -0.394
H 2.321 -2.573 0.553
H -2.043 -2.746 -2.008
C -0.665 0.436 1.383
C 0.667 -1.387 -0.086
H -1.490 -0.251 1.604
O 0.395 1.692 3.174

Vibrational wavenumbers, cm⁻¹: 64, 102, 111, 126, 141, 151, 167, 201, 233, 246, 302, 317, 322, 331, 351, 374, 388, 410, 453, 466, 496, 529, 544, 583, 602, 622, 636, 687, 697, 753, 770, 803, 838, 846, 881, 896, 903, 929, 955, 987, 994, 1005, 1012, 1029, 1042, 1049, 1088, 1104, 1131, 1150, 1155, 1164, 1181, 1190, 1219, 1222, 1235, 1252, 1261, 1288, 1290, 1296, 1319, 1325, 1346, 1349, 1354, 1362, 1369, 1375, 1398, 1403, 1410, 1418, 1423, 1442, 1464, 1486, 1498, 1502, 1510, 1511, 1518, 1838, 2937, 2982, 2982, 3000, 3019, 3031, 3045, 3050, 3064, 3065, 3093, 3098, 3110, 3117, 3120, 3170, 3557, 3718
Zero-point energy: 8.266 eV
Entropy at 298.15 K (vibrations below 60 cm^-1 counted as 60): 509.5 J/(mol K)
Rotational constants (GHz): 0.546, 0.390, 0.317